Distorted molecules, calculated positions (Å) and forces (eV/Å, ±0.009). Atoms in the order of the SMILES, hydrogens last

**CCc1ccc(-c2ccc(F)cc2)o1**

Energy above the relaxed shape: 10.870 eV

C1: at (0.106, 0.231, -4.309); force (0.240, -7.269, -7.932)
C2: at (-0.702, -0.041, -3.230); force (-3.911, 3.265, 5.688)
C3: at (0.153, 0.293, -1.976); force (2.542, -4.615, 0.846)
C4: at (1.550, 0.168, -1.894); force (-15.337, 1.208, 17.557)
C5: at (1.673, 0.060, -0.236); force (4.076, 1.771, -2.172)
C6: at (0.433, 0.183, 0.297); force (1.919, -2.145, 1.206)
C7: at (-0.117, 0.000, 1.673); force (6.929, 1.476, -0.896)
C8: at (0.966, 0.158, 2.742); force (-2.871, -1.434, -18.117)
C9: at (0.558, 0.182, 3.806); force (-7.808, -0.193, 23.253)
C10: at (-0.884, 0.042, 4.234); force (2.512, -2.478, 2.181)
F11: at (-1.265, -0.358, 5.540); force (1.323, 1.554, -1.392)
C12: at (-1.696, -0.408, 3.303); force (-7.261, 0.073, 4.944)
C13: at (-1.329, -0.272, 2.068); force (-3.420, -0.129, -8.471)
O14: at (-0.336, -0.050, -0.695); force (-6.291, 1.865, -4.178)
H15: at (0.640, 1.025, -4.379); force (3.079, 5.493, 0.386)
H16: at (-0.522, 0.266, -5.438); force (1.715, -0.511, 3.195)
H17: at (0.958, -0.658, -4.381); force (-2.063, 1.904, -0.333)
H18: at (-1.340, 0.954, -3.074); force (-0.193, -2.295, -0.822)
H19: at (-1.334, -0.992, -3.252); force (1.079, 1.464, 0.399)
H20: at (2.157, 0.125, -2.470); force (13.171, -0.577, -12.308)
H21: at (2.665, 0.146, 0.303); force (-1.407, -0.132, -0.796)
H22: at (1.864, 0.401, 2.624); force (7.325, 1.216, -2.168)
H23: at (1.210, 0.156, 4.734); force (-0.534, 0.582, -1.127)
H24: at (-2.895, -0.572, 3.597); force (3.505, 0.021, -0.785)
H25: at (-2.135, -0.333, 1.202); force (1.680, -0.116, 1.843)

Bond to hydrogen, length, relaxed length, force on H away from its neighbour:
C1–H15 0.959 1.089 6.231
C1–H16 1.292 1.088 -3.638
C1–H17 1.233 1.088 -2.778
C2–H18 1.192 1.093 -1.920
C2–H19 1.142 1.091 -1.824
C4–H20 0.838 1.074 18.032
C5–H21 1.132 1.075 -1.622
C8–H22 0.938 1.080 7.602
C9–H23 1.134 1.079 -1.242
C12–H24 1.245 1.079 -3.563
C13–H25 1.185 1.079 -2.484

**C#CC/C(O)=C\C(=O)CCC(=O)O**

Energy above the relaxed shape: 3.422 eV

C1: at (-3.464, 2.274, 2.875); force (3.847, -4.426, -4.264)
C2: at (-2.741, 1.635, 2.191); force (2.144, -1.907, -2.964)
C3: at (-1.836, 0.848, 1.273); force (0.169, -1.783, 4.468)
C4: at (-0.350, 1.011, 1.762); force (-2.007, -3.227, -4.908)
O5: at (-0.100, 1.767, 2.710); force (-2.268, 5.549, 6.304)
C6: at (0.677, 0.384, 1.135); force (0.170, 0.461, -0.397)
C7: at (0.489, -0.499, -0.076); force (8.467, 2.155, 5.464)
O8: at (-0.513, -0.798, -0.487); force (-8.827, -2.253, -4.010)
C9: at (1.769, -1.129, -0.545); force (2.869, 4.066, -3.092)
C10: at (1.647, -1.876, -1.852); force (-2.083, -1.844, 0.786)
C11: at (1.091, -0.986, -2.953); force (1.619, -2.662, 2.375)
O12: at (1.206, 0.159, -3.002); force (0.468, 5.619, 0.177)
O13: at (0.593, -1.687, -3.877); force (-3.088, -1.656, -5.976)
H14: at (-3.913, 2.836, 3.427); force (-5.127, 5.902, 5.928)
H15: at (-1.909, 1.050, 0.264); force (-0.418, 0.571, -1.934)
H16: at (-2.087, -0.262, 1.453); force (0.284, 1.641, -0.578)
H17: at (-1.005, 2.282, 3.152); force (3.253, -2.311, -2.057)
H18: at (1.654, 0.727, 1.517); force (-0.345, -0.706, -0.539)
H19: at (2.308, -1.618, 0.217); force (0.452, -0.655, 0.907)
H20: at (2.486, -0.132, -0.886); force (-1.721, -2.465, 1.316)
H21: at (0.865, -2.688, -1.662); force (0.955, 0.827, -0.578)
H22: at (2.533, -2.406, -2.233); force (-0.113, 0.474, 0.371)
H23: at (0.258, -1.137, -4.725); force (1.302, -1.370, 3.201)

Bond to hydrogen, length, relaxed length, force on H away from its neighbour:
C1–H14 0.907 1.062 9.806
C3–H15 1.032 1.090 2.033
C3–H16 1.152 1.089 -1.733
O5–H17 1.131 0.968 -4.458
C6–H18 1.104 1.081 -0.711
C9–H19 1.054 1.092 1.191
C9–H20 1.275 1.090 -3.249
C10–H21 1.143 1.088 -1.337
C10–H22 1.100 1.090 -0.448
O13–H23 1.065 0.965 -3.666

**C=C/C=C/C(=O)c1ccc(C)cc1**

Energy above the relaxed shape: 0.380 eV

C1: at (-1.961, -0.003, -5.282); force (0.003, -0.028, -0.051)
C2: at (-1.783, 0.346, -4.002); force (0.017, 0.001, 0.058)
C3: at (-1.011, -0.450, -3.070); force (0.005, -0.014, -0.013)
C4: at (-0.813, -0.111, -1.785); force (-0.003, 0.037, 0.034)
C5: at (-0.020, -0.984, -0.889); force (0.096, -0.259, 0.082)
O6: at (0.335, -2.095, -1.248); force (-0.008, 0.039, 0.016)
C7: at (0.335, -0.485, 0.472); force (-0.619, 2.020, -0.703)
C8: at (0.231, 0.856, 0.839); force (-0.150, 0.384, -0.270)
C9: at (0.601, 1.269, 2.114); force (0.002, 0.001, 0.018)
C10: at (1.072, 0.356, 3.053); force (0.114, 0.233, 0.405)
C11: at (1.491, 0.803, 4.424); force (-0.041, 0.064, -0.009)
C12: at (1.171, -0.988, 2.682); force (0.410, 1.521, 1.993)
C13: at (0.808, -1.300, 1.438); force (0.404, -6.425, -2.097)
H14: at (-1.526, -0.913, -5.674); force (-0.006, 0.009, 0.004)
H15: at (-2.540, 0.607, -5.958); force (-0.001, -0.001, 0.001)
H16: at (-2.226, 1.261, -3.626); force (-0.008, 0.011, 0.006)
H17: at (-0.567, -1.371, -3.431); force (0.000, 0.006, 0.005)
H18: at (-1.249, 0.798, -1.394); force (0.005, 0.004, 0.001)
H19: at (-0.121, 1.594, 0.133); force (-0.004, 0.067, 0.023)
H20: at (0.520, 2.314, 2.381); force (-0.002, -0.003, 0.000)
H21: at (2.572, 0.943, 4.469); force (0.010, -0.002, -0.003)
H22: at (1.022, 1.749, 4.690); force (0.013, -0.003, 0.012)
H23: at (1.224, 0.063, 5.176); force (-0.002, -0.005, 0.004)
H24: at (1.529, -1.713, 3.401); force (-0.042, -0.080, -0.174)
H25: at (0.899, -2.440, 1.117); force (-0.193, 2.424, 0.656)

Bond to hydrogen, length, relaxed length, force on H away from its neighbour:
C1–H14 1.082 1.082 -0.011
C1–H15 1.079 1.079 -0.001
C2–H16 1.084 1.084 0.015
C3–H17 1.084 1.084 -0.007
C4–H18 1.081 1.081 0.002
C8–H19 1.080 1.080 0.032
C9–H20 1.082 1.082 -0.003
C11–H21 1.091 1.091 0.010
C11–H22 1.089 1.089 -0.005
C11–H23 1.088 1.088 0.007
C12–H24 1.082 1.082 -0.076
C13–H25 1.188 1.080 -2.518

**COC[SiH2]OCC(F)F**

Energy above the relaxed shape: 0.366 eV

C1: at (-0.065, -1.952, -2.127); force (-0.128, -4.931, 3.366)
O2: at (-0.017, -1.586, -0.765); force (0.033, -0.024, 0.199)
C3: at (-1.118, -0.769, -0.401); force (-0.015, 0.004, -0.014)
Si4: at (-1.016, -0.389, 1.432); force (0.002, 0.005, -0.023)
O5: at (0.448, 0.245, 1.828); force (0.002, 0.003, 0.012)
C6: at (1.329, 0.894, 0.948); force (0.007, 0.006, -0.007)
C7: at (0.958, 2.349, 0.818); force (-0.003, -0.018, 0.005)
F8: at (-0.266, 2.454, 0.227); force (-0.001, 0.006, -0.002)
F9: at (1.851, 2.969, 0.009); force (0.001, 0.000, 0.001)
H10: at (-0.048, -1.174, -2.692); force (0.133, 5.126, -3.664)
H11: at (0.806, -2.569, -2.331); force (-0.028, -0.081, 0.054)
H12: at (-0.973, -2.522, -2.344); force (0.006, -0.115, 0.056)
H13: at (-2.068, -1.283, -0.608); force (0.010, 0.005, 0.003)
H14: at (-1.128, 0.156, -0.993); force (-0.017, 0.007, 0.012)
H15: at (-2.111, 0.544, 1.760); force (-0.003, 0.005, 0.003)
H16: at (-1.158, -1.615, 2.233); force (-0.002, -0.008, 0.002)
H17: at (2.336, 0.830, 1.356); force (0.002, 0.001, 0.005)
H18: at (1.323, 0.440, -0.045); force (-0.001, -0.001, -0.005)
H19: at (0.914, 2.875, 1.769); force (-0.001, 0.006, -0.002)

Bond to hydrogen, length, relaxed length, force on H away from its neighbour:
C1–H10 0.962 1.094 6.302
C1–H11 1.087 1.087 0.013
C1–H12 1.094 1.094 0.044
C3–H13 1.100 1.100 -0.012
C3–H14 1.098 1.098 0.000
Si4–H15 1.475 1.475 0.006
Si4–H16 1.471 1.471 0.008
C6–H17 1.088 1.088 0.004
C6–H18 1.092 1.092 0.005
C7–H19 1.088 1.088 0.001

**CC(=O)N[C@H]1CC[C@H](C#N)C1=O**

Energy above the relaxed shape: 0.659 eV

C1: at (2.114, -2.624, -0.710); force (-0.951, 0.180, 1.929)
C2: at (1.187, -1.449, -0.514); force (0.453, -0.351, -1.064)
O3: at (0.515, -1.042, -1.457); force (-0.050, 0.162, 0.704)
N4: at (1.170, -0.847, 0.705); force (0.654, -0.925, -1.213)
C5: at (0.279, 0.192, 0.903); force (-2.654, 1.684, 1.530)
C6: at (0.503, 1.535, 0.199); force (0.412, 0.088, 0.752)
C7: at (-0.892, 2.176, 0.057); force (0.462, -0.784, 0.594)
C8: at (-1.763, 0.978, -0.362); force (-0.207, 0.171, 0.390)
C9: at (-3.175, 1.197, -0.159); force (-0.343, 0.063, 0.139)
N10: at (-4.294, 1.405, 0.042); force (-0.130, 0.001, 0.003)
C11: at (-1.226, -0.213, 0.485); force (5.480, 8.395, -2.470)
O12: at (-1.741, -1.160, 0.740); force (-4.511, -8.219, 2.300)
H13: at (2.685, -2.494, -1.577); force (0.811, 0.219, -1.187)
H14: at (1.501, -3.503, -0.803); force (-0.251, -0.379, -0.216)
H15: at (2.733, -2.767, 0.169); force (0.346, -0.052, -0.008)
H16: at (1.630, -1.258, 1.479); force (0.358, -0.341, 0.347)
H17: at (0.204, 0.367, 2.010); force (0.032, -0.061, -0.854)
H18: at (1.190, 2.163, 0.787); force (-0.243, -0.141, -0.303)
H19: at (0.945, 1.343, -0.763); force (0.093, 0.046, -0.417)
H20: at (-0.882, 2.938, -0.697); force (-0.126, 0.507, -0.171)
H21: at (-1.211, 2.595, 1.044); force (0.022, -0.323, -0.877)
H22: at (-1.624, 0.699, -1.410); force (0.339, 0.060, 0.092)

Bond to hydrogen, length, relaxed length, force on H away from its neighbour:
C1–H13 1.046 1.087 1.453
C1–H14 1.076 1.088 0.471
C1–H15 1.085 1.086 0.198
N4–H16 0.990 1.003 0.579
C5–H17 1.123 1.092 -0.853
C6–H18 1.101 1.087 -0.394
C6–H19 1.076 1.087 0.403
C7–H20 1.072 1.086 0.479
C7–H21 1.119 1.092 -0.901
C8–H22 1.093 1.092 -0.060

**Cc1ccc(C/C(O)=C\CO)cc1**

Energy above the relaxed shape: 0.400 eV

C1: at (2.788, -3.008, 0.365); force (-0.523, 0.633, 1.686)
C2: at (1.735, -2.023, -0.026); force (-1.297, 0.556, -0.817)
C3: at (2.038, -0.696, -0.347); force (-0.088, -0.592, 0.162)
C4: at (1.065, 0.202, -0.796); force (-1.155, -1.796, 0.600)
C5: at (-0.267, -0.199, -0.879); force (-0.275, -1.681, 0.675)
C6: at (-1.345, 0.772, -1.236); force (-1.725, -1.123, -0.919)
C7: at (-2.166, 1.186, -0.035); force (0.009, -0.931, -1.366)
O8: at (-3.229, 0.332, 0.120); force (0.735, 0.069, -0.646)
C9: at (-1.913, 2.207, 0.766); force (0.413, 0.232, 0.287)
C10: at (-0.703, 3.069, 0.679); force (0.027, 0.225, 0.314)
O11: at (0.344, 2.684, 1.570); force (0.147, -2.186, -0.318)
C12: at (-0.634, -1.561, -0.521); force (1.795, 1.889, -0.851)
C13: at (0.369, -2.441, -0.180); force (1.057, -0.054, 0.750)
H14: at (2.960, -3.704, -0.405); force (0.297, -0.902, -0.930)
H15: at (3.713, -2.510, 0.634); force (0.156, 0.070, -0.142)
H16: at (2.458, -3.549, 1.268); force (0.149, 0.029, -0.398)
H17: at (3.052, -0.363, -0.232); force (0.327, 0.126, -0.040)
H18: at (1.289, 1.196, -1.017); force (0.572, 1.427, -0.374)
H19: at (-0.919, 1.616, -1.713); force (0.418, 0.913, -0.349)
H20: at (-2.061, 0.306, -2.020); force (1.041, 0.676, 1.351)
H21: at (-3.677, 0.609, 0.900); force (-0.707, 0.138, 0.942)
H22: at (-2.554, 2.326, 1.611); force (-0.359, 0.257, 0.575)
H23: at (-0.940, 4.092, 0.957); force (-0.059, 0.068, 0.015)
H24: at (-0.316, 3.091, -0.326); force (0.077, 0.015, -0.544)
H25: at (0.493, 1.701, 1.394); force (-0.201, 1.975, 0.434)
H26: at (-1.640, -1.873, -0.626); force (-0.795, -0.206, 0.047)
H27: at (0.132, -3.473, 0.077); force (-0.033, 0.175, -0.143)

Bond to hydrogen, length, relaxed length, force on H away from its neighbour:
C1–H14 1.052 1.090 1.326
C1–H15 1.084 1.087 0.130
C1–H16 1.103 1.089 -0.385
C3–H17 1.073 1.083 0.344
C4–H18 1.043 1.083 1.563
C6–H19 1.059 1.088 1.053
C6–H20 1.160 1.089 -1.828
O8–H21 0.941 0.962 1.158
C9–H22 1.067 1.085 0.700
C10–H23 1.086 1.088 0.081
C10–H24 1.077 1.093 0.536
O11–H25 1.010 0.961 -2.028
C12–H26 1.058 1.082 0.812
C13–H27 1.090 1.084 -0.192